## Bonds broken and formed (computed, gas phase, 298.15 K, bond dissociation enthalpies in kJ/mol, from a machine-learned potential, ±2 kJ/mol)

COCCC(=N)N + hydrogen peroxide, OO → N=C(N)CO + COCO; broken C-C in COCCC(=N)N 340.2, O-O in hydrogen peroxide, OO 209.5; formed C-O in N=C(N)CO 372.5, C-O in COCO 408.7; ΔH 549.7 - 781.2 = -231.5 kJ/mol